## Enthalpies of homolysis (calculated, isolated molecules, 298.15 K, from a machine-learned potential, ±0.02 eV)

### Cc1cccc(S)c1

bond: radicals formed; enthalpy of homolysis (eV)
C-H: Cc1[c]ccc(S)c1 + [H] (hydrogen atom); 4.911
C-H: Cc1cc[c]c(S)c1 + [H] (hydrogen atom); 4.905
C-H: Cc1[c]c(S)ccc1 + [H] (hydrogen atom); 4.884
C-H: Cc1c[c]cc(S)c1 + [H] (hydrogen atom); 4.875
C-C: [CH3] (methyl radical) + Sc1c[c]ccc1; 4.476
C-H: [CH2]c1cccc(S)c1 + [H] (hydrogen atom); 3.889
C-S: Cc1c[c]ccc1 + [SH] (sulfanyl radical); 3.799
S-H: Cc1cccc([S])c1 + [H] (hydrogen atom); 3.480

### Fc1cccc(Cl)c1

C-F: [F] (fluorine atom) + Clc1c[c]ccc1; 5.465
C-H: Fc1[c]c(Cl)ccc1 + [H] (hydrogen atom); 5.078
C-H: Fc1[c]ccc(Cl)c1 + [H] (hydrogen atom); 5.026
C-H: Fc1cc[c]c(Cl)c1 + [H] (hydrogen atom); 5.005
C-H: Fc1c[c]cc(Cl)c1 + [H] (hydrogen atom); 4.911
C-Cl: Fc1c[c]ccc1 + [Cl] (chlorine atom); 4.182

### Fc1cccc(S)c1

C-F: [F] (fluorine atom) + Sc1c[c]ccc1; 5.473
C-H: Fc1[c]ccc(S)c1 + [H] (hydrogen atom); 5.027
C-H: Fc1[c]c(S)ccc1 + [H] (hydrogen atom); 5.003
C-H: Fc1cc[c]c(S)c1 + [H] (hydrogen atom); 4.935
C-H: Fc1c[c]cc(S)c1 + [H] (hydrogen atom); 4.897
C-S: Fc1c[c]ccc1 + [SH] (sulfanyl radical); 3.798
S-H: Fc1cccc([S])c1 + [H] (hydrogen atom); 3.515